Computed positions (Å), a relaxed molecule. Atoms in the order of the SMILES, hydrogens last

## C=C(C)/C=[N+](/C)[O-]

C1: at (-1.203, -1.450, 0.811)
C2: at (-0.167, -1.096, 0.028)
C3: at (0.646, -2.123, -0.715)
C4: at (0.271, 0.265, -0.187)
N5: at (-0.257, 1.344, 0.349)
C6: at (0.291, 2.665, 0.021)
O7: at (-1.238, 1.365, 1.153)
H8: at (-1.457, -2.498, 0.904)
H9: at (-1.779, -0.716, 1.346)
H10: at (0.227, -3.117, -0.575)
H11: at (1.678, -2.134, -0.363)
H12: at (0.667, -1.909, -1.784)
H13: at (1.104, 0.453, -0.847)
H14: at (1.121, 2.576, -0.673)
H15: at (0.609, 3.127, 0.949)
H16: at (-0.513, 3.251, -0.414)